Dissociation curves (computed, isolated molecules, molecules kept rigid in the shapes that they have in contact, zero with the same shapes far apart, machine-learned potential, ±0.1 kcal/mol)

CS/C=N/N and Fc1ccccc1, C···C

distance (Å): energy (kcal/mol)
- 2.86: -1.9
- 3.06: -4.2
- 3.26: -4.7
- 3.46: -4.4
- 3.66: -3.8
- 3.96: -2.9
- 4.26: -2.1
- 4.76: -1.3
- 5.26: -0.7
- 6.26: -0.3
- 7.26: -0.1
- 9.26: 0.0

C[P@@H]N and Fc1ccccc1, P···C

- 3.23: -2.1
- 3.43: -3.9
- 3.63: -4.4
- 3.83: -4.1
- 4.03: -3.6
- 4.33: -2.8
- 4.63: -2.1
- 5.13: -1.3
- 5.63: -0.8
- 6.63: -0.3
- 7.63: -0.2
- 9.63: -0.1

O=C([SiH3])C(=O)S and Br, S···Br

- 3.57: -2.8
- 3.77: -4.1
- 3.97: -4.4
- 4.17: -4.2
- 4.37: -3.7
- 4.67: -3.0
- 4.97: -2.3
- 5.47: -1.4
- 5.97: -0.9
- 6.97: -0.4
- 7.97: -0.2
- 9.97: -0.1

C[C@@H](Cl)C(F)F and O=c1cccc[nH]1, Cl···H

- 2.05: -4.2
- 2.25: -7.6
- 2.45: -8.4
- 2.65: -8.0
- 2.85: -7.1
- 3.15: -5.6
- 3.45: -4.3
- 3.95: -2.7
- 4.45: -1.8
- 5.45: -0.8
- 6.45: -0.5
- 8.45: -0.2